## Calculated conformers (isolated molecules, atoms numbered as in the SMILES, hydrogens last, ±0.1 kcal/mol)

### COc1cccc(NC(=O)[C@H]2CCCc3ccncc32)c1

conformer,shape,energy above the lowest (kcal/mol)
1,C1-O2-C3-C4 179°; C6-C7-N8-C9 178°; C7-N8-C9-O10 2°; N8-C9-C11-C12 -125°,0.00
2,C1-O2-C3-C4 2°; C6-C7-N8-C9 -179°; C7-N8-C9-O10 -1°; N8-C9-C11-C12 -124°,0.91
3,C1-O2-C3-C4 0°; C6-C7-N8-C9 6°; C7-N8-C9-O10 1°; N8-C9-C11-C12 -122°,0.99
4,C1-O2-C3-C4 180°; C6-C7-N8-C9 175°; C7-N8-C9-O10 1°; N8-C9-C11-C12 -93°,1.42

### COc1cccc(NC(=O)c2nnc(Cl)[nH]2)c1

conformer,shape,energy above the lowest (kcal/mol)
1,C1-O2-C3-C4 -180°; C6-C7-N8-C9 -180°; C7-N8-C9-O10 0°; N8-C9-C11-N12 0°,0.00
2,C1-O2-C3-C4 0°; C6-C7-N8-C9 -180°; C7-N8-C9-O10 0°; N8-C9-C11-N12 0°,0.66
3,C1-O2-C3-C4 0°; C6-C7-N8-C9 0°; C7-N8-C9-O10 0°; N8-C9-C11-N12 0°,0.75
4,C1-O2-C3-C4 180°; C6-C7-N8-C9 0°; C7-N8-C9-O10 0°; N8-C9-C11-N12 0°,0.81

### COc1cccc(NS(=O)(=O)[C@H]2CCSC[C@H](B(O)O)C2)c1

conformer,shape,energy above the lowest (kcal/mol)
1,C1-O2-C3-C4 -1°; C6-C7-N8-S9 -49°; C7-N8-S9-O10 178°; N8-S9-C12-C13 65°; C16-C17-B18-O19 -149°; hydrogen bond O19-H···O10 1.94 Å,0.00
2,C1-O2-C3-C4 -178°; C6-C7-N8-S9 -134°; C7-N8-S9-O10 -67°; N8-S9-C12-C13 63°; C16-C17-B18-O19 52°,1.04
3,C1-O2-C3-C4 -7°; C6-C7-N8-S9 -146°; C7-N8-S9-O10 -66°; N8-S9-C12-C13 72°; C16-C17-B18-O19 -131°,1.23
4,C1-O2-C3-C4 173°; C6-C7-N8-S9 163°; C7-N8-S9-O10 166°; N8-S9-C12-C13 -68°; C16-C17-B18-O19 -111°,1.86
5,C1-O2-C3-C4 -4°; C6-C7-N8-S9 -139°; C7-N8-S9-O10 -175°; N8-S9-C12-C13 174°; C16-C17-B18-O19 -36°,6.74

### COc1cccc(NS(=O)(=O)[C@H]2CCSC[C@@H](B(O)O)C2)c1

conformer,shape,energy above the lowest (kcal/mol)
1,C1-O2-C3-C4 -180°; C6-C7-N8-S9 123°; C7-N8-S9-O10 -166°; N8-S9-C12-C13 175°; C16-C17-B18-O19 2°,0.00
2,C1-O2-C3-C4 0°; C6-C7-N8-S9 -135°; C7-N8-S9-O10 -67°; N8-S9-C12-C13 58°; C16-C17-B18-O19 -35°,0.27
3,C1-O2-C3-C4 -2°; C6-C7-N8-S9 -58°; C7-N8-S9-O10 -160°; N8-S9-C12-C13 177°; C16-C17-B18-O19 -78°,2.30
4,C1-O2-C3-C4 -1°; C6-C7-N8-S9 -41°; C7-N8-S9-O10 42°; N8-S9-C12-C13 64°; C16-C17-B18-O19 153°,3.63